A distorted molecule, calculated positions (Å), displacements from the relaxed shape (Å), forces (eV/Å, ±0.009) and work on the way back, half of force times distance (eV). Atoms in the order of the SMILES, hydrogens last

**CC(=O)C[C@@H]1CC[C@@H]1Cl**

atom x y z dx dy dz Fx Fy Fz work
C1 2.68 -1.40 0.94 0.00 0.00 0.00 -0.05 -0.01 0.00 0.00
C2 1.70 -0.27 0.78 0.00 0.00 0.00 -0.02 0.28 -0.11 0.00
O3 2.05 0.88 0.72 0.00 0.00 0.00 0.00 -0.04 -0.02 0.00
C4 0.23 -0.65 0.71 0.00 0.00 0.00 0.45 -2.03 -0.49 0.00
C5 -0.66 0.32 0.11 -0.02 -0.17 -0.14 0.99 6.85 5.01 0.94
C6 -2.13 0.25 -0.06 0.00 0.00 0.00 -0.95 -1.34 -1.07 0.00
C7 -2.00 1.24 -1.23 0.00 0.00 0.00 -0.14 0.32 0.05 0.00
C8 -0.48 1.05 -1.18 0.00 0.00 0.00 -0.13 -0.84 -1.03 0.00
Cl9 0.06 -0.20 -2.36 0.00 0.00 0.00 0.14 -0.15 -0.83 0.00
H10 2.36 -2.08 1.73 0.00 0.00 0.00 -0.01 -0.02 0.01 0.00
H11 2.70 -1.98 0.01 0.00 0.00 0.00 -0.01 0.01 0.02 0.00
H12 3.67 -1.02 1.15 0.00 0.00 0.00 -0.01 0.02 0.00 0.00
H13 -0.07 -0.99 1.70 0.00 0.00 0.00 -0.15 0.15 -0.10 0.00
H14 0.13 -1.52 0.05 0.00 0.00 0.00 0.47 -0.62 0.23 0.00
H15 -0.52 1.34 0.92 0.00 0.00 0.00 -0.33 -2.33 -1.96 0.00
H16 -2.30 -0.77 -0.42 0.00 0.00 0.00 -0.74 -0.09 -0.27 0.00
H17 -2.85 0.48 0.73 0.00 0.00 0.00 0.38 -0.01 0.17 0.00
H18 -2.50 1.00 -2.17 0.00 0.00 0.00 0.03 -0.02 0.02 0.00
H19 -2.26 2.26 -0.93 0.00 0.00 0.00 -0.02 -0.02 -0.01 0.00
H20 0.18 1.90 -1.33 0.00 0.00 0.00 0.09 -0.12 0.34 0.00

Sum of the work: 0.94 eV. Energy above the relaxed shape: 1.06 eV